Computed conformers (isolated molecules, atoms numbered as in the SMILES, hydrogens last, ±0.4 kJ/mol)

**C=C[C@@H](O/C=C\Br)c1ccc(C)cc1**

conformer  shape                                                                      relative energy (kJ/mol)
1          C1-C2-C3-O4 -2°; C2-C3-O4-C5 -173°; C3-O4-C5-C6 -172°; C2-C3-C8-C9 -77°    0.00
2          C1-C2-C3-O4 -2°; C2-C3-O4-C5 -175°; C3-O4-C5-C6 179°; C2-C3-C8-C9 114°     0.05
3          C1-C2-C3-O4 -133°; C2-C3-O4-C5 -169°; C3-O4-C5-C6 -170°; C2-C3-C8-C9 101°  0.41
4          C1-C2-C3-O4 123°; C2-C3-O4-C5 -67°; C3-O4-C5-C6 -179°; C2-C3-C8-C9 71°     1.75
5          C1-C2-C3-O4 122°; C2-C3-O4-C5 -67°; C3-O4-C5-C6 174°; C2-C3-C8-C9 -92°     2.08

**C=C[C@@H](O/C=C/Br)c1ccc(N)cc1**

conformer  shape                                                                                            relative energy (kJ/mol)
1          C1-C2-C3-O4 -131°; C2-C3-O4-C5 -164°; C3-O4-C5-C6 -4°; C2-C3-C8-C9 -82°; C10-C11-N12-H23 -157°   0.00
2          C1-C2-C3-O4 123°; C2-C3-O4-C5 -166°; C3-O4-C5-C6 -4°; C2-C3-C8-C9 93°; C10-C11-N12-H23 156°      1.65
3          C1-C2-C3-O4 -1°; C2-C3-O4-C5 -174°; C3-O4-C5-C6 -163°; C2-C3-C8-C9 115°; C10-C11-N12-H23 26°     5.65
4          C1-C2-C3-O4 -133°; C2-C3-O4-C5 -171°; C3-O4-C5-C6 170°; C2-C3-C8-C9 102°; C10-C11-N12-H23 -157°  5.67
5          C1-C2-C3-O4 132°; C2-C3-O4-C5 -75°; C3-O4-C5-C6 2°; C2-C3-C8-C9 92°; C10-C11-N12-H23 156°        5.84

**C=C[C@@H](O/C=C\Br)c1ccc(N)cc1**

conformer  shape                                                                                             relative energy (kJ/mol)
1          C1-C2-C3-O4 -3°; C2-C3-O4-C5 -175°; C3-O4-C5-C6 -179°; C2-C3-C8-C9 -66°; C10-C11-N12-H23 157°     0.00
2          C1-C2-C3-O4 -135°; C2-C3-O4-C5 -171°; C3-O4-C5-C6 -179°; C2-C3-C8-C9 107°; C10-C11-N12-H23 -157°  0.80
3          C1-C2-C3-O4 124°; C2-C3-O4-C5 -173°; C3-O4-C5-C6 -157°; C2-C3-C8-C9 -84°; C10-C11-N12-H23 156°    2.01
4          C1-C2-C3-O4 124°; C2-C3-O4-C5 -67°; C3-O4-C5-C6 178°; C2-C3-C8-C9 72°; C10-C11-N12-H23 157°       2.65
5          C1-C2-C3-O4 122°; C2-C3-O4-C5 -69°; C3-O4-C5-C6 179°; C2-C3-C8-C9 57°; C10-C11-N12-H23 -27°       2.65

**C=C[C@@H](O/C=C/C#CC)[C@H]1CO1**

conformer  shape                                                                     relative energy (kJ/mol)
1          C1-C2-C3-O4 -2°; C2-C3-O4-C5 -84°; C3-O4-C5-C6 9°; C2-C3-C10-C11 -32°     0.00
2          C1-C2-C3-O4 -2°; C2-C3-O4-C5 -167°; C3-O4-C5-C6 -178°; C2-C3-C10-C11 87°  0.80
3          C1-C2-C3-O4 -2°; C2-C3-O4-C5 -160°; C3-O4-C5-C6 -7°; C2-C3-C10-C11 73°    1.08
4          C1-C2-C3-O4 135°; C2-C3-O4-C5 -77°; C3-O4-C5-C6 1°; C2-C3-C10-C11 89°     1.10
5          C1-C2-C3-O4 133°; C2-C3-O4-C5 -77°; C3-O4-C5-C6 1°; C2-C3-C10-C11 -137°   2.49

**C=C[C@@H](O/C=C/C#CC)[N+](=O)[O-]**

conformer  shape                                                                       relative energy (kJ/mol)
1          C1-C2-C3-O4 136°; C2-C3-O4-C5 -171°; C3-O4-C5-C6 -3°; C2-C3-N10-O11 94°     0.00
2          C1-C2-C3-O4 6°; C2-C3-O4-C5 -165°; C3-O4-C5-C6 -167°; C2-C3-N10-O11 69°     3.38
3          C1-C2-C3-O4 135°; C2-C3-O4-C5 -171°; C3-O4-C5-C6 -173°; C2-C3-N10-O11 88°   5.26
4          C1-C2-C3-O4 135°; C2-C3-O4-C5 -172°; C3-O4-C5-C6 -173°; C2-C3-N10-O11 87°   5.26
5          C1-C2-C3-O4 137°; C2-C3-O4-C5 -172°; C3-O4-C5-C6 -164°; C2-C3-N10-O11 -89°  5.34

**C=C[C@@H](O/C=C\C#CC)[N+](=O)[O-]**

conformer  shape                                                                     relative energy (kJ/mol)
1          C1-C2-C3-O4 7°; C2-C3-O4-C5 -160°; C3-O4-C5-C6 -11°; C2-C3-N10-O11 -113°  0.00
2          C1-C2-C3-O4 137°; C2-C3-O4-C5 -162°; C3-O4-C5-C6 -9°; C2-C3-N10-O11 72°   2.23
3          C1-C2-C3-O4 4°; C2-C3-O4-C5 -168°; C3-O4-C5-C6 175°; C2-C3-N10-O11 68°    4.37
4          C1-C2-C3-O4 137°; C2-C3-O4-C5 -174°; C3-O4-C5-C6 171°; C2-C3-N10-O11 88°  7.92
5          C1-C2-C3-O4 -129°; C2-C3-O4-C5 45°; C3-O4-C5-C6 -174°; C2-C3-N10-O11 86°  11.07